Deprotonation enthalpies (calculated, isolated molecules, 298.15 K, from a machine-learned potential, ±0.5 kcal/mol)

CC(=O)c1cccnc1Cl

ion formed	atom	deprotonation enthalpy (kcal/mol)
[CH2-]C(=O)c1cccnc1Cl	C	355.8

C#CCC(C)O[N+](=O)[O-]

ion formed	atom	deprotonation enthalpy (kcal/mol)
[C-]#CCC(C)O[N+](=O)[O-]	C	369.7

C=CCS(=O)(=O)NCCl

ion formed	atom	deprotonation enthalpy (kcal/mol)
C=C[CH-]S(=O)(=O)NCCl	C	350.9

CC(=O)OC(COC(F)(F)F)C1CO1

ion formed	atom	deprotonation enthalpy (kcal/mol)
[CH2-]C(=O)OC(COC(F)(F)F)C1CO1	C	360.5